Calculated enthalpies of homolysis (isolated molecules, 298.15 K, machine-learned potential, ±0.02 eV)

C#CCC1=CC(O)C1

bond	radicals formed	enthalpy of homolysis (eV)
C-H	C#C[CH]C1=CC(O)C1 + [H] (hydrogen atom)	3.377
C-O	C#CCC1=C[CH]C1 + [OH] (hydroxyl radical)	3.824
C-H	C#CCC1=C[C](O)C1 + [H] (hydrogen atom)	3.887
C-H	C#CCC1=CC(O)[CH]1 + [H] (hydrogen atom)	3.952
C-C	C#C[CH2] + OC1C=[C]C1	3.992
O-H	C#CCC1=CC([O])C1 + [H] (hydrogen atom)	4.539
C-C	[C]#C + [CH2]C1=CC(O)C1	4.752
C-H	C#CCC1=[C]C(O)C1 + [H] (hydrogen atom)	4.854
C-H	[C]#CCC1=CC(O)C1 + [H] (hydrogen atom)	5.784

N#CC1CC(F)OC1=O

bond	radicals formed	enthalpy of homolysis (eV)
C-H	N#C[C]1CC(F)OC1=O + [H] (hydrogen atom)	3.853
C-H	N#CC1C[C](F)OC1=O + [H] (hydrogen atom)	4.461
C-H	N#CC1[CH]C(F)OC1=O + [H] (hydrogen atom)	4.492
C-C	[C]#N + O=C1[CH]CC(F)O1	4.750
C-F	N#CC1C[CH]OC1=O + [F] (fluorine atom)	5.090